# Conformers of C[Si](C)(C)c1ccc(C#C[C@@H]2C[C@@H]3CCCCOC[C@H]32)cc1C#N, computed (gas phase, atoms numbered as in the SMILES, hydrogens last, ±0.4 kJ/mol)

{"conformer": "1", "shape": "C1-Si2-C5-C6 0°", "energy_above_the_lowest_kj_per_mol": 0.0}
{"conformer": "2", "shape": "C1-Si2-C5-C6 -118°", "energy_above_the_lowest_kj_per_mol": 0.0}
{"conformer": "3", "shape": "C1-Si2-C5-C6 0°", "energy_above_the_lowest_kj_per_mol": 1.7}
{"conformer": "4", "shape": "C1-Si2-C5-C6 -120°", "energy_above_the_lowest_kj_per_mol": 1.9}
{"conformer": "5", "shape": "C1-Si2-C5-C6 0°", "energy_above_the_lowest_kj_per_mol": 5.5}